# Conformers, computed (isolated molecules, atoms numbered as in the SMILES, hydrogens last, ±0.1 kcal/mol)

## CC(C)N1CC[C@@H](CCCC2CC2)[C@H]2C[C@H]21

| conformer | shape | relative energy (kcal/mol) |
| --- | --- | --- |
| 1 | C1-C2-N4-C5 67°; C6-C7-C8-C9 -180°; C7-C8-C9-C10 63°; C8-C9-C10-C11 -180°; C9-C10-C11-C12 84° | 0.00 |
| 2 | C1-C2-N4-C5 171°; C6-C7-C8-C9 -174°; C7-C8-C9-C10 177°; C8-C9-C10-C11 -180°; C9-C10-C11-C12 83° | 0.35 |
| 3 | C1-C2-N4-C5 50°; C6-C7-C8-C9 -175°; C7-C8-C9-C10 178°; C8-C9-C10-C11 -65°; C9-C10-C11-C12 -149° | 0.79 |
| 4 | C1-C2-N4-C5 -59°; C6-C7-C8-C9 179°; C7-C8-C9-C10 60°; C8-C9-C10-C11 174°; C9-C10-C11-C12 -84° | 1.46 |
| 5 | C1-C2-N4-C5 72°; C6-C7-C8-C9 -174°; C7-C8-C9-C10 177°; C8-C9-C10-C11 -179°; C9-C10-C11-C12 -154° | 1.49 |

## N[C@@]1(Cl)[C@@H]([C@@H](NCO)OC(F)(F)F)[C@H]1NCB(O)O

| conformer | shape | relative energy (kcal/mol) |
| --- | --- | --- |
| 1 | H20-N1-C2-Cl3 54°; C2-C4-C5-N6 145°; C4-C5-N6-C7 47°; C5-N6-C7-O8 64°; N6-C7-O8-H27 176°; hydrogen bond O19-H···N1 2.27 Å; hydrogen bond O19-H···N15 2.26 Å | 0.00 |
| 2 | H20-N1-C2-Cl3 63°; C2-C4-C5-N6 143°; C4-C5-N6-C7 -173°; C5-N6-C7-O8 155°; N6-C7-O8-H27 -62°; hydrogen bond O8-H···O19 1.97 Å | 0.08 |
| 3 | H20-N1-C2-Cl3 163°; C2-C4-C5-N6 -61°; C4-C5-N6-C7 -171°; C5-N6-C7-O8 75°; N6-C7-O8-H27 55° | 3.94 |
| 4 | H20-N1-C2-Cl3 151°; C2-C4-C5-N6 136°; C4-C5-N6-C7 -179°; C5-N6-C7-O8 164°; N6-C7-O8-H27 154°; hydrogen bond N1-H···N15 2.24 Å | 5.88 |

## N[C@@]1(Cl)[C@@H]([C@H](NCO)OC(F)(F)F)[C@H]1NCB(O)O

| conformer | shape | relative energy (kcal/mol) |
| --- | --- | --- |
| 1 | H20-N1-C2-Cl3 47°; C2-C4-C5-N6 -70°; C4-C5-N6-C7 180°; C5-N6-C7-O8 -165°; N6-C7-O8-H27 56° | 0.00 |
| 2 | H20-N1-C2-Cl3 -69°; C2-C4-C5-N6 -77°; C4-C5-N6-C7 -42°; C5-N6-C7-O8 -50°; N6-C7-O8-H27 -49° | 1.47 |
| 3 | H20-N1-C2-Cl3 -75°; C2-C4-C5-N6 -69°; C4-C5-N6-C7 -178°; C5-N6-C7-O8 82°; N6-C7-O8-H27 -56°; hydrogen bond O8-H···O9 2.16 Å | 1.49 |